Reaction enthalpies from bond strengths (calculated, gas phase, 298.15 K, bond dissociation enthalpies in kJ/mol, machine-learned potential, ±2 kJ/mol)

CC(C)CC(C=O)N=O + hydrogen, [H][H] → CCCC(C=O)N=O + methane, C; broken C-C in CC(C)CC(C=O)N=O 368.5, H-H in hydrogen, [H][H] 435.4; formed C-H in CCCC(C=O)N=O 413.3, C-H in methane, C 438.0; ΔH 803.9 - 851.3 = -47.4 kJ/mol

Fc1ccc(C2CN2C2CC2)cc1 + methane, C → CC1CN1C1CC1 + fluorobenzene, Fc1ccccc1; broken C-C in Fc1ccc(C2CN2C2CC2)cc1 465.9, C-H in methane, C 438.0; formed C-C in CC1CN1C1CC1 404.3, C-H in fluorobenzene, Fc1ccccc1 475.6; ΔH 903.9 - 879.9 = 24.0 kJ/mol